**Conformers, calculated (isolated molecules, atoms numbered as in the SMILES, hydrogens last, ±0.4 kJ/mol)**

**CCC/C=C/CC(C)(C)C**

conformer,shape,energy above the lowest (kJ/mol)
1,C1-C2-C3-C4 -65°; C2-C3-C4-C5 121°; C4-C5-C6-C7 117°; C5-C6-C7-C8 180°,0.0
2,C1-C2-C3-C4 178°; C2-C3-C4-C5 117°; C4-C5-C6-C7 114°; C5-C6-C7-C8 60°,0.4
3,C1-C2-C3-C4 -179°; C2-C3-C4-C5 -118°; C4-C5-C6-C7 115°; C5-C6-C7-C8 60°,0.7
4,C1-C2-C3-C4 -65°; C2-C3-C4-C5 118°; C4-C5-C6-C7 -114°; C5-C6-C7-C8 61°,0.9
5,C1-C2-C3-C4 -180°; C2-C3-C4-C5 0°; C4-C5-C6-C7 114°; C5-C6-C7-C8 -61°,2.1

**CCC/C=C\CC(C)(C)C**

conformer,shape,energy above the lowest (kJ/mol)
1,C1-C2-C3-C4 178°; C2-C3-C4-C5 121°; C4-C5-C6-C7 -107°; C5-C6-C7-C8 -178°,0.0
2,C1-C2-C3-C4 -67°; C2-C3-C4-C5 111°; C4-C5-C6-C7 107°; C5-C6-C7-C8 57°,0.3
3,C1-C2-C3-C4 178°; C2-C3-C4-C5 107°; C4-C5-C6-C7 107°; C5-C6-C7-C8 -63°,0.9
4,C1-C2-C3-C4 -64°; C2-C3-C4-C5 135°; C4-C5-C6-C7 -115°; C5-C6-C7-C8 63°,1.2
5,C1-C2-C3-C4 -64°; C2-C3-C4-C5 -113°; C4-C5-C6-C7 112°; C5-C6-C7-C8 -62°,3.3

**CCC/C=C\CC(C)C**

conformer,shape,energy above the lowest (kJ/mol)
1,C1-C2-C3-C4 -178°; C2-C3-C4-C5 -115°; C4-C5-C6-C7 115°; C5-C6-C7-C8 -64°,0.0
2,C1-C2-C3-C4 -68°; C2-C3-C4-C5 112°; C4-C5-C6-C7 110°; C5-C6-C7-C8 -67°,0.2
3,C1-C2-C3-C4 -68°; C2-C3-C4-C5 122°; C4-C5-C6-C7 -133°; C5-C6-C7-C8 -174°,0.5
4,C1-C2-C3-C4 65°; C2-C3-C4-C5 -122°; C4-C5-C6-C7 100°; C5-C6-C7-C8 61°,2.1
5,C1-C2-C3-C4 -67°; C2-C3-C4-C5 116°; C4-C5-C6-C7 88°; C5-C6-C7-C8 60°,2.4

**CCC/C=C/CC(F)(F)F**

conformer,shape,energy above the lowest (kJ/mol)
1,C1-C2-C3-C4 -65°; C2-C3-C4-C5 121°; C4-C5-C6-C7 118°; C5-C6-C7-F8 -62°,0.0
2,C1-C2-C3-C4 179°; C2-C3-C4-C5 120°; C4-C5-C6-C7 120°; C5-C6-C7-F8 59°,0.4
3,C1-C2-C3-C4 178°; C2-C3-C4-C5 115°; C4-C5-C6-C7 -119°; C5-C6-C7-F8 -58°,0.6
4,C1-C2-C3-C4 -65°; C2-C3-C4-C5 116°; C4-C5-C6-C7 -119°; C5-C6-C7-F8 -59°,1.0
5,C1-C2-C3-C4 -179°; C2-C3-C4-C5 2°; C4-C5-C6-C7 120°; C5-C6-C7-F8 179°,1.6

**CCC/C=C/CC=O**

conformer,shape,energy above the lowest (kJ/mol)
1,C1-C2-C3-C4 179°; C2-C3-C4-C5 120°; C4-C5-C6-C7 109°; C5-C6-C7-O8 114°,0.0
2,C1-C2-C3-C4 -179°; C2-C3-C4-C5 -115°; C4-C5-C6-C7 109°; C5-C6-C7-O8 116°,0.1
3,C1-C2-C3-C4 -65°; C2-C3-C4-C5 120°; C4-C5-C6-C7 109°; C5-C6-C7-O8 117°,0.2
4,C1-C2-C3-C4 -65°; C2-C3-C4-C5 117°; C4-C5-C6-C7 -109°; C5-C6-C7-O8 -117°,0.4
5,C1-C2-C3-C4 -180°; C2-C3-C4-C5 2°; C4-C5-C6-C7 110°; C5-C6-C7-O8 115°,1.4

**CCC/C=C\CC=O**

conformer,shape,energy above the lowest (kJ/mol)
1,C1-C2-C3-C4 -180°; C2-C3-C4-C5 112°; C4-C5-C6-C7 -74°; C5-C6-C7-O8 117°,0.0
2,C1-C2-C3-C4 -69°; C2-C3-C4-C5 104°; C4-C5-C6-C7 -120°; C5-C6-C7-O8 3°,0.5
3,C1-C2-C3-C4 -65°; C2-C3-C4-C5 120°; C4-C5-C6-C7 -94°; C5-C6-C7-O8 123°,0.6
4,C1-C2-C3-C4 67°; C2-C3-C4-C5 -117°; C4-C5-C6-C7 109°; C5-C6-C7-O8 114°,0.8
5,C1-C2-C3-C4 -68°; C2-C3-C4-C5 112°; C4-C5-C6-C7 103°; C5-C6-C7-O8 115°,1.1